Computed proton affinities (gas phase, 298.15 K, from a machine-learned potential, ±0.02 eV):

**COCC=C=COc1ccccc1**

ion formed: atom; proton affinity (eV)
C[OH+]CC=C=COc1ccccc1: O; 8.830
COCC=C=C[OH+]c1ccccc1: O; 8.362

**O=C(O)C1=NCCO1**

O=C(O)C1=[NH+]CCO1: N; 9.293
OC(=[OH+])C1=NCCO1: O; 8.323
O=C(O)C1=NCC[OH+]1: O; 7.679

**C#CN(C(=O)c1cc(C=O)ns1)c1cc2nnccc2cn1**

C#CN(C(=O)c1cc(C=O)ns1)c1cc2[nH+]nccc2cn1: N; 9.524
C#CN(C(=O)c1cc(C=O)ns1)c1cc2nnccc2c[nH+]1: N; 9.484
C#CN(C(=O)c1cc(C=O)ns1)c1cc2n[nH+]ccc2cn1: N; 9.429
C#CN(C(=[OH+])c1cc(C=O)ns1)c1cc2nnccc2cn1: O; 9.325
C#CN(C(=O)c1cc(C=O)[nH+]s1)c1cc2nnccc2cn1: N; 8.984
C#CN(C(=O)c1cc(C=[OH+])ns1)c1cc2nnccc2cn1: O; 8.595

**NC(=O)C1CCN(c2ccccc2)C1**

NC(=O)C1CC[NH+](c2ccccc2)C1: N; 10.148

**FC(F)(F)c1ccc(Cc2ccccc2)nn1**

FC(F)(F)c1ccc(Cc2ccccc2)[nH+]n1: N; 9.569
FC(F)(F)c1ccc(Cc2ccccc2)n[nH+]1: N; 9.331

**COC(=O)CC(N)CS**

COC(=O)CC([NH3+])CS: N; 9.847

**O=C(CC1CCC1)NO**

ONC(=[OH+])CC1CCC1: O; 9.006

**C(#Cn1cnnc1)C1CCC2CCSCCC2C1**

C(#Cn1cn[nH+]c1)C1CCC2CCSCCC2C1: N; 9.471
C(#Cn1cnnc1)C1CCC2CC[SH+]CCC2C1: S; 8.790

**CSCNc1cccc(Br)c1**

CSC[NH2+]c1cccc(Br)c1: N; 9.302
C[SH+]CNc1cccc(Br)c1: S; 8.878

**CC(C)(C)c1ccc2cccc(C(N)=O)c2c1**

CC(C)(C)c1ccc2cccc(C(N)=[OH+])c2c1: O; 9.462